## Tautomers, calculated (gas phase, 298.15 K, from a machine-learned potential, ±0.018 eV)

tautomer A,tautomer B,ΔH (A to B) (eV),ΔG (A to B) (eV)
CN(C)C1=C(O)OCC1,CN(C)C1CCOC1=O,-0.967,-0.938
COCC1C=C(O)OC1,COCC1COC(=O)C1,-1.020,-1.007
CS(=O)C1C=C(O)OC1,CS(=O)C1COC(=O)C1,-0.901,-0.878
CSC1=C(O)OCC1,CSC1CCOC1=O,-1.010,-0.974
CSC1=C(N)C(O)OC1,CSC1COC(=O)C1N,-0.685,-0.664
CSC1COC(O)=C1N,CSC1COC(=O)C1N,-0.927,-0.902
CSC1COC(O)C1=N,CSC1COC(=O)C1N,-0.838,-0.854
N#CC1=C(O)OCC1F,N#CC1C(=O)OCC1F,-0.454,-0.454
N#CC1=C(O)OCC1,N#CC1CCOC1=O,-0.626,-0.614
N#CC1C=C(O)OC1,N#CC1COC(=O)C1,-0.980,-0.967